## Computed bonds broken and formed (gas phase, 298.15 K, bond dissociation enthalpies in kJ/mol, ±2 kJ/mol)

C#CCOS(=O)(=O)O + hydrogen sulfide, S → C#CCS + O=S(=O)(O)O
Broken: C-O in C#CCOS(=O)(=O)O 311.8, S-H in hydrogen sulfide, S 380.5
Formed: C-S in C#CCS 257.2, O-H in O=S(=O)(O)O 459.1
ΔH = 692.3 - 716.3 = -24.0 kJ/mol

CCCOS(=O)(=O)O + chloromethane, CCl → CC(C)COS(=O)(=O)O + hydrogen chloride, Cl
Broken: C-H in CCCOS(=O)(=O)O 416.7, C-Cl in chloromethane, CCl 349.7
Formed: C-C in CC(C)COS(=O)(=O)O 373.9, H-Cl in hydrogen chloride, Cl 431.1
ΔH = 766.4 - 805.0 = -38.6 kJ/mol